Conformers of NC(=O)[C@@H]1C[C@H](/C=C\c2ccnnn2)CCc2ccncc21 (calculated, isolated molecules, atoms numbered as in the SMILES, hydrogens last, ±0.1 kcal/mol)

conformer	shape	ΔE (kcal/mol)
1	H23-N1-C2-O3 11°; N1-C2-C4-C5 -159°; C5-C6-C7-C8 144°; C7-C8-C9-C10 -165°	0.00
2	H23-N1-C2-O3 167°; N1-C2-C4-C5 -160°; C5-C6-C7-C8 140°; C7-C8-C9-C10 -161°	0.02
3	H23-N1-C2-O3 12°; N1-C2-C4-C5 -159°; C5-C6-C7-C8 147°; C7-C8-C9-C10 -170°	0.05
4	H23-N1-C2-O3 -174°; N1-C2-C4-C5 -146°; C5-C6-C7-C8 87°; C7-C8-C9-C10 169°	0.35
5	H23-N1-C2-O3 8°; N1-C2-C4-C5 -176°; C5-C6-C7-C8 86°; C7-C8-C9-C10 161°	0.40